Computed isomers (isolated molecules, 298.15 K)

**C6H14ClP (±1.5 kJ/mol)**

{"isomer": "CP(C)CCCCCl", "delta_h_relative_to_the_lowest_isomer_listed_kj_per_mol": 14.2}
{"isomer": "CCC[C@@H](Cl)P(C)C", "delta_h_relative_to_the_lowest_isomer_listed_kj_per_mol": 6.5}
{"isomer": "C[C@@H](Cl)CCP(C)C", "delta_h_relative_to_the_lowest_isomer_listed_kj_per_mol": 0.0}

**C10H22N2O3S (±3 kJ/mol)**

{"isomer": "CCO[C@@H]1N[C@H](SCCO)[C@@H](N(C)C)[C@@H]1O", "delta_h_relative_to_the_lowest_isomer_listed_kj_per_mol": 20.8}
{"isomer": "CC(C)[C@@H]1C[C@H](NN)C[C@@H](O)[C@H]1S(C)(=O)=O", "delta_h_relative_to_the_lowest_isomer_listed_kj_per_mol": 2.2}
{"isomer": "CC(C)[C@@]1(N(C)C)C[C@@H](S(=O)(=O)CN)CO1", "delta_h_relative_to_the_lowest_isomer_listed_kj_per_mol": 0.0}

**C5H9NO3Si (±0.8 kJ/mol)**

{"isomer": "NC(=O)COC(=O)/C=C/[SiH3]", "delta_h_relative_to_the_lowest_isomer_listed_kj_per_mol": 1.9}
{"isomer": "NC(=O)COC(=O)/C=C\\[SiH3]", "delta_h_relative_to_the_lowest_isomer_listed_kj_per_mol": 0.0}

**C5H9N3O2 (±1.9 kJ/mol)**

{"isomer": "CC(C)N(O)c1conn1", "delta_h_relative_to_the_lowest_isomer_listed_kj_per_mol": 247.9}
{"isomer": "CO[C@@H](NO)c1ccn[nH]1", "delta_h_relative_to_the_lowest_isomer_listed_kj_per_mol": 160.1}
{"isomer": "CCOc1nn[nH]c1OC", "delta_h_relative_to_the_lowest_isomer_listed_kj_per_mol": 118.6}
{"isomer": "Cc1oc(N)c(N)c1NO", "delta_h_relative_to_the_lowest_isomer_listed_kj_per_mol": 113.0}
{"isomer": "C[C@@H](CCO)c1nnno1", "delta_h_relative_to_the_lowest_isomer_listed_kj_per_mol": 109.1}
{"isomer": "CCOCOc1nnc[nH]1", "delta_h_relative_to_the_lowest_isomer_listed_kj_per_mol": 28.6}
{"isomer": "OCCOCc1nnc[nH]1", "delta_h_relative_to_the_lowest_isomer_listed_kj_per_mol": 20.2}
{"isomer": "CCOCOc1ncn[nH]1", "delta_h_relative_to_the_lowest_isomer_listed_kj_per_mol": 0.0}